## Computed effects of one substituent (gas phase, 298.15 K, ±0.5 kcal/mol)

### Bond dissociation enthalpy

{"substituent": "cyano", "molecule": "N#CC(OC(F)(F)F)c1ccccc1", "product": "N#C[C](OC(F)(F)F)c1ccccc1 + [H]", "bond_dissociation_enthalpy_kcal_per_mol": 81.5}
{"substituent": "formyl", "molecule": "O=CC(OC(F)(F)F)c1ccccc1", "product": "O=C[C](OC(F)(F)F)c1ccccc1 + [H]", "bond_dissociation_enthalpy_kcal_per_mol": 81.9}
{"substituent": "acetyl", "molecule": "CC(=O)C(OC(F)(F)F)c1ccccc1", "product": "CC(=O)[C](OC(F)(F)F)c1ccccc1 + [H]", "bond_dissociation_enthalpy_kcal_per_mol": 84.9}
{"substituent": "carbamoyl", "molecule": "NC(=O)C(OC(F)(F)F)c1ccccc1", "product": "NC(=O)[C](OC(F)(F)F)c1ccccc1 + [H]", "bond_dissociation_enthalpy_kcal_per_mol": 86.2}
{"substituent": "H", "molecule": "FC(F)(F)OCc1ccccc1", "product": "FC(F)(F)O[CH]c1ccccc1 + [H]", "bond_dissociation_enthalpy_kcal_per_mol": 87.0}
{"substituent": "dimethylamino", "molecule": "CN(C)C(OC(F)(F)F)c1ccccc1", "product": "CN(C)[C](OC(F)(F)F)c1ccccc1 + [H]", "bond_dissociation_enthalpy_kcal_per_mol": 90.4}

{"substituent": "H", "molecule": "propynylbenzene, CC#Cc1ccccc1", "product": "CC#Cc1[c]cccc1 + [H]", "bond_dissociation_enthalpy_kcal_per_mol": 113.7}
{"substituent": "formyl", "molecule": "CC#Cc1cccc(C=O)c1", "product": "CC#Cc1[c]ccc(C=O)c1 + [H]", "bond_dissociation_enthalpy_kcal_per_mol": 113.9}
{"substituent": "4-methoxyphenyl", "molecule": "CC#Cc1cccc(-c2ccc(OC)cc2)c1", "product": "CC#Cc1[c]ccc(-c2ccc(OC)cc2)c1 + [H]", "bond_dissociation_enthalpy_kcal_per_mol": 114.1}
{"substituent": "vinyl", "molecule": "C=Cc1cccc(C#CC)c1", "product": "C=Cc1cc[c]c(C#CC)c1 + [H]", "bond_dissociation_enthalpy_kcal_per_mol": 114.1}
{"substituent": "4-cyanophenyl", "molecule": "CC#Cc1cccc(-c2ccc(C#N)cc2)c1", "product": "CC#Cc1[c]ccc(-c2ccc(C#N)cc2)c1 + [H]", "bond_dissociation_enthalpy_kcal_per_mol": 114.2}
{"substituent": "acetamido", "molecule": "CC#Cc1cccc(NC(C)=O)c1", "product": "CC#Cc1[c]ccc(NC(C)=O)c1 + [H]", "bond_dissociation_enthalpy_kcal_per_mol": 114.5}

### Proton affinity

{"substituent": "cyano", "molecule": "COCC#N", "product": "C[OH+]CC#N", "proton_affinity_kcal_per_mol": 173.8}
{"substituent": "fluoro", "molecule": "COCF", "product": "C[OH+]CF", "proton_affinity_kcal_per_mol": 178.2}
{"substituent": "nitro", "molecule": "COC[N+](=O)[O-]", "product": "C[OH+]C[N+](=O)[O-]", "proton_affinity_kcal_per_mol": 178.4}
{"substituent": "bromo", "molecule": "COCBr", "product": "C[OH+]CBr", "proton_affinity_kcal_per_mol": 179.3}
{"substituent": "chloro", "molecule": "COCCl", "product": "C[OH+]CCl", "proton_affinity_kcal_per_mol": 179.4}
{"substituent": "trifluoromethoxy", "molecule": "COCOC(F)(F)F", "product": "C[OH+]COC(F)(F)F", "proton_affinity_kcal_per_mol": 180.6}
{"substituent": "difluoromethyl", "molecule": "COCC(F)F", "product": "C[OH+]CC(F)F", "proton_affinity_kcal_per_mol": 184.6}
{"substituent": "ethynyl", "molecule": "methoxymethylacetylene, C#CCOC", "product": "C#CC[OH+]C", "proton_affinity_kcal_per_mol": 188.8}
{"substituent": "4-cyanophenyl", "molecule": "COCc1ccc(C#N)cc1", "product": "C[OH+]Cc1ccc(C#N)cc1", "proton_affinity_kcal_per_mol": 189.5}
{"substituent": "4-pyridyl", "molecule": "COCc1ccncc1", "product": "C[OH+]Cc1ccncc1", "proton_affinity_kcal_per_mol": 190.6}
{"substituent": "fluoromethyl", "molecule": "COCCF", "product": "C[OH+]CCF", "proton_affinity_kcal_per_mol": 190.7}
{"substituent": "silyl", "molecule": "COC[SiH3]", "product": "C[OH+]C[SiH3]", "proton_affinity_kcal_per_mol": 191.2}
{"substituent": "methylthio", "molecule": "COCSC", "product": "C[OH+]CSC", "proton_affinity_kcal_per_mol": 191.5}
{"substituent": "4-(trifluoromethyl)phenyl", "molecule": "COCc1ccc(C(F)(F)F)cc1", "product": "C[OH+]Cc1ccc(C(F)(F)F)cc1", "proton_affinity_kcal_per_mol": 191.9}
{"substituent": "formyl", "molecule": "COCC=O", "product": "C[OH+]CC=O", "proton_affinity_kcal_per_mol": 192.1}
{"substituent": "phenoxy", "molecule": "COCOc1ccccc1", "product": "C[OH+]COc1ccccc1", "proton_affinity_kcal_per_mol": 192.4}
{"substituent": "carboxy", "molecule": "COCC(=O)O", "product": "C[OH+]CC(=O)O", "proton_affinity_kcal_per_mol": 193.0}
{"substituent": "methyl", "molecule": "CCOC", "product": "CC[OH+]C", "proton_affinity_kcal_per_mol": 193.1}
{"substituent": "propynyl", "molecule": "CC#CCOC", "product": "CC#CC[OH+]C", "proton_affinity_kcal_per_mol": 194.3}
{"substituent": "oxiranyl", "molecule": "methoxymethyloxirane, COCC1CO1", "product": "C[OH+]CC1CO1", "proton_affinity_kcal_per_mol": 195.5}
{"substituent": "2-furyl", "molecule": "2-methoxymethylfuran, COCc1ccco1", "product": "C[OH+]Cc1ccco1", "proton_affinity_kcal_per_mol": 195.6}
{"substituent": "4-fluorophenyl", "molecule": "COCc1ccc(F)cc1", "product": "C[OH+]Cc1ccc(F)cc1", "proton_affinity_kcal_per_mol": 195.8}
{"substituent": "cyclobutyl", "molecule": "methoxymethylcyclobutane, COCC1CCC1", "product": "C[OH+]CC1CCC1", "proton_affinity_kcal_per_mol": 195.9}
{"substituent": "isopropyl", "molecule": "COCC(C)C", "product": "C[OH+]CC(C)C", "proton_affinity_kcal_per_mol": 196.0}
{"substituent": "propargyl", "molecule": "C#CCCOC", "product": "C#CCC[OH+]C", "proton_affinity_kcal_per_mol": 196.4}
{"substituent": "tert-butyl", "molecule": "COCC(C)(C)C", "product": "C[OH+]CC(C)(C)C", "proton_affinity_kcal_per_mol": 196.6}
{"substituent": "2-thienyl", "molecule": "2-methoxymethylthiophene, COCc1cccs1", "product": "C[OH+]Cc1cccs1", "proton_affinity_kcal_per_mol": 196.6}
{"substituent": "dihydroxyboryl", "molecule": "COCB(O)O", "product": "C[OH+]CB(O)O", "proton_affinity_kcal_per_mol": 197.2}
{"substituent": "methoxycarbonyl", "molecule": "COCC(=O)OC", "product": "COC(=O)C[OH+]C", "proton_affinity_kcal_per_mol": 197.8}
{"substituent": "cyclopropyl", "molecule": "methoxymethylcyclopropane, COCC1CC1", "product": "C[OH+]CC1CC1", "proton_affinity_kcal_per_mol": 198.0}
{"substituent": "hydroxymethyl", "molecule": "COCCO", "product": "C[OH+]CCO", "proton_affinity_kcal_per_mol": 198.4}
{"substituent": "acetyl", "molecule": "COCC(C)=O", "product": "C[OH+]CC(C)=O", "proton_affinity_kcal_per_mol": 198.8}
{"substituent": "trimethylsilyl", "molecule": "COC[Si](C)(C)C", "product": "C[OH+]C[Si](C)(C)C", "proton_affinity_kcal_per_mol": 199.2}
{"substituent": "allyl", "molecule": "C=CCCOC", "product": "C=CCC[OH+]C", "proton_affinity_kcal_per_mol": 199.7}
{"substituent": "4-methylphenyl", "molecule": "COCc1ccc(C)cc1", "product": "C[OH+]Cc1ccc(C)cc1", "proton_affinity_kcal_per_mol": 200.1}
{"substituent": "4-methoxyphenyl", "molecule": "COCc1ccc(OC)cc1", "product": "COc1ccc(C[OH+]C)cc1", "proton_affinity_kcal_per_mol": 201.8}
{"substituent": "benzyl", "molecule": "COCCc1ccccc1", "product": "C[OH+]CCc1ccccc1", "proton_affinity_kcal_per_mol": 201.9}
{"substituent": "methoxymethyl", "molecule": "COCCOC", "product": "COCC[OH+]C", "proton_affinity_kcal_per_mol": 202.9}
{"substituent": "4-aminophenyl", "molecule": "COCc1ccc(N)cc1", "product": "C[OH+]Cc1ccc(N)cc1", "proton_affinity_kcal_per_mol": 204.8}
{"substituent": "carboxymethyl", "molecule": "COCCC(=O)O", "product": "C[OH+]CCC(=O)O", "proton_affinity_kcal_per_mol": 206.2}